**Heats of reaction, calculated (isolated molecules, 298.15 K, ±3 kJ/mol)**

reaction: reaction enthalpy (kJ/mol)
COC1CCC(N)CC1 + ClCl → COC1CCC(N)CC1Cl + Cl: -127.4
COC1CCC(N)CC1 + ClCl → COC1CCC(N)C(Cl)C1 + Cl: -135.7